# Geometry (calculated, gas phase, Å, at the energy minimum)

## FC(F)(F)/C=C/[C@@H]1C[C@@H]1c1ccc(Cl)cc1, C12H10ClF3

Rotational constants (GHz): 0.654, 0.234, 0.189

26
FC(F)(F)/C=C/[C@@H]1C[C@@H]1c1ccc(Cl)cc1 C12H10ClF3
F -2.63 1.01 2.05
C -2.49 -0.14 2.71
F -3.52 -0.93 2.34
F -2.67 0.12 4.01
C -1.19 -0.80 2.46
C -0.26 -0.28 1.65
C 1.03 -0.92 1.38
C 2.24 -0.04 1.12
C 1.64 -0.81 -0.01
C 0.91 -0.13 -1.11
C -0.23 -0.73 -1.66
C -0.92 -0.13 -2.70
C -0.48 1.09 -3.19
Cl -1.34 1.85 -4.49
C 0.65 1.71 -2.66
C 1.33 1.09 -1.62
H -1.04 -1.73 2.98
H -0.47 0.66 1.14
H 1.21 -1.85 1.90
H 3.18 -0.36 1.53
H 2.06 1.03 1.15
H 2.19 -1.69 -0.31
H -0.58 -1.67 -1.26
H -1.80 -0.59 -3.12
H 0.98 2.66 -3.06
H 2.21 1.57 -1.21

## FC(F)(F)/C=C/[C@@H]1C[C@H]1c1ccc(Cl)cc1, C12H10ClF3

Rotational constants (GHz): 1.730, 0.129, 0.126

26
FC(F)(F)/C=C/[C@@H]1C[C@H]1c1ccc(Cl)cc1 C12H10ClF3
F -1.52 -3.62 -4.01
C -1.96 -3.00 -2.90
F -2.93 -2.16 -3.28
F -2.53 -3.95 -2.14
C -0.85 -2.32 -2.18
C -0.85 -1.02 -1.92
C 0.19 -0.30 -1.17
C 1.30 -1.00 -0.46
C 0.20 -0.38 0.35
C 0.42 0.82 1.18
C -0.30 1.00 2.36
C -0.12 2.12 3.16
C 0.80 3.08 2.77
Cl 1.03 4.48 3.76
C 1.53 2.94 1.61
C 1.34 1.81 0.82
H -0.04 -2.98 -1.90
H -1.70 -0.42 -2.25
H 0.42 0.69 -1.55
H 1.35 -2.08 -0.51
H 2.27 -0.51 -0.44
H -0.52 -1.08 0.76
H -1.02 0.24 2.65
H -0.69 2.24 4.07
H 2.25 3.70 1.32
H 1.93 1.71 -0.09

## FC(F)(F)/C=C\[C@@H]1C[C@@H]1c1ccc(Cl)cc1, C12H10ClF3

Rotational constants (GHz): 0.972, 0.194, 0.174

26
FC(F)(F)/C=C\[C@@H]1C[C@@H]1c1ccc(Cl)cc1 C12H10ClF3
F 4.04 1.59 0.36
C 3.35 1.49 -0.79
F 2.54 2.56 -0.83
F 4.23 1.63 -1.78
C 2.60 0.20 -0.91
C 1.64 -0.17 -0.07
C 1.15 0.58 1.09
C 0.56 -0.20 2.25
C -0.35 0.60 1.37
C -1.30 -0.06 0.43
C -1.96 -1.24 0.77
C -2.85 -1.84 -0.12
C -3.07 -1.26 -1.36
Cl -4.17 -2.00 -2.47
C -2.42 -0.08 -1.72
C -1.54 0.50 -0.82
H 2.90 -0.42 -1.74
H 1.15 -1.12 -0.26
H 1.68 1.49 1.34
H 0.76 0.16 3.25
H 0.54 -1.27 2.14
H -0.70 1.54 1.78
H -1.79 -1.69 1.73
H -3.37 -2.75 0.14
H -2.60 0.36 -2.69
H -1.02 1.41 -1.10

## FC(F)(F)/C=C\[C@@H]1C[C@H]1c1ccc(Cl)cc1, C12H10ClF3

Rotational constants (GHz): 0.985, 0.179, 0.165

26
FC(F)(F)/C=C\[C@@H]1C[C@H]1c1ccc(Cl)cc1 C12H10ClF3
F 1.86 -1.97 2.02
C 0.84 -2.67 2.53
F 1.37 -3.68 3.24
F 0.22 -1.86 3.40
C -0.08 -3.20 1.48
C -0.78 -2.41 0.65
C -0.79 -0.94 0.63
C -2.06 -0.24 0.25
C -0.92 -0.26 -0.72
C -0.13 0.96 -1.02
C 0.37 1.16 -2.30
C 1.10 2.30 -2.62
C 1.33 3.26 -1.64
Cl 2.23 4.68 -2.03
C 0.84 3.08 -0.36
C 0.11 1.94 -0.05
H -0.14 -4.27 1.41
H -1.42 -2.90 -0.07
H -0.15 -0.44 1.34
H -2.92 -0.85 0.02
H -2.28 0.70 0.74
H -1.03 -0.93 -1.57
H 0.19 0.42 -3.06
H 1.49 2.45 -3.62
H 1.03 3.84 0.40
H -0.26 1.82 0.96

## FC(F)(F)O[C@@H]1C[C@H]1/C=C/C1CCC1, C10H13F3O

Rotational constants (GHz): 1.915, 0.227, 0.220

27
FC(F)(F)O[C@@H]1C[C@H]1/C=C/C1CCC1 C10H13F3O
F 2.57 -5.21 -0.37
C 2.07 -4.01 -0.56
F 0.83 -4.15 -1.05
F 2.78 -3.39 -1.51
O 2.10 -3.35 0.61
C 1.63 -2.01 0.55
C 1.13 -1.47 1.83
C 0.16 -1.75 0.71
C -0.47 -0.68 -0.08
C -0.55 0.61 0.28
C -1.16 1.68 -0.55
C -2.24 2.59 0.09
C -1.65 3.77 -0.71
C -0.34 2.97 -0.83
H 2.21 -1.38 -0.11
H 1.11 -2.15 2.67
H 1.38 -0.45 2.07
H -0.42 -2.65 0.83
H -0.89 -0.98 -1.04
H -0.15 0.92 1.24
H -1.53 1.27 -1.49
H -2.06 2.71 1.16
H -3.28 2.32 -0.07
H -1.61 4.74 -0.23
H -2.14 3.88 -1.68
H 0.22 3.02 -1.76
H 0.32 3.18 0.00

## FC(F)(F)O[C@@H]1C[C@@H]1/C=C/c1ccco1, C10H9F3O2

Rotational constants (GHz): 1.102, 0.295, 0.258

24
FC(F)(F)O[C@@H]1C[C@@H]1/C=C/c1ccco1 C10H9F3O2
F 1.44 0.38 2.22
C 0.97 -0.54 3.07
F 1.85 -1.51 3.17
F 0.87 0.07 4.27
O -0.20 -1.07 2.68
C -1.25 -0.13 2.50
C -2.41 -0.64 1.74
C -1.51 0.41 1.12
C -0.64 0.02 -0.00
C -0.34 0.85 -1.02
C 0.50 0.49 -2.13
C 0.92 1.20 -3.22
C 1.76 0.32 -3.98
C 1.79 -0.85 -3.29
O 1.03 -0.76 -2.17
H -1.40 0.51 3.36
H -3.40 -0.36 2.07
H -2.32 -1.64 1.35
H -1.89 1.42 1.09
H -0.23 -0.98 0.00
H -0.74 1.85 -1.04
H 0.66 2.22 -3.45
H 2.27 0.54 -4.90
H 2.28 -1.79 -3.46